## Calculated bond dissociation enthalpy by substituent (gas phase, 298.15 K, machine-learned potential, ±0.02 eV)

| substituent | molecule | product | bond dissociation enthalpy (eV) |
| --- | --- | --- | --- |
| methoxy | COCC(C)CC(=O)O | [CH2]C(COC)CC(=O)O + [H] | 4.437 |
| amino | CC(CN)CC(=O)O | [CH2]C(CN)CC(=O)O + [H] | 4.422 |
| hydroxy | CC(CO)CC(=O)O | [CH2]C(CO)CC(=O)O + [H] | 4.430 |
| mercapto | CC(CS)CC(=O)O | [CH2]C(CS)CC(=O)O + [H] | 4.435 |
| tert-butyl | CC(CC(=O)O)CC(C)(C)C | [CH2]C(CC(=O)O)CC(C)(C)C + [H] | 4.384 |
| ethynyl | C#CCC(C)CC(=O)O | C#CCC([CH2])CC(=O)O + [H] | 4.438 |
| nitro | CC(CC(=O)O)C[N+](=O)[O-] | [CH2]C(CC(=O)O)C[N+](=O)[O-] + [H] | 4.439 |
| cyano | CC(CC#N)CC(=O)O | [CH2]C(CC#N)CC(=O)O + [H] | 4.457 |

| substituent | molecule | product | bond dissociation enthalpy (eV) |
| --- | --- | --- | --- |
| H | CNC(=O)NCS(C)(=O)=O | C[NH] + CS(=O)(=O)CN[C]=O | 4.200 |
| acetyl | CC(=O)CNC(=O)NCS(C)(=O)=O | CC(=O)C[NH] + CS(=O)(=O)CN[C]=O | 4.265 |
| cyano | CS(=O)(=O)CNC(=O)NCC#N | CS(=O)(=O)CN[C]=O + N#CC[NH] | 4.191 |
| ethynyl | C#CCNC(=O)NCS(C)(=O)=O | C#CC[NH] + CS(=O)(=O)CN[C]=O | 4.191 |
| hydroxy | CS(=O)(=O)CNC(=O)NCO | CS(=O)(=O)CN[C]=O + [NH]CO | 4.278 |
| vinyl | C=CCNC(=O)NCS(C)(=O)=O | C=CC[NH] + CS(=O)(=O)CN[C]=O | 4.226 |
| methylthio | CSCNC(=O)NCS(C)(=O)=O | CSC[NH] + CS(=O)(=O)CN[C]=O | 4.220 |
| acetamido | CC(=O)NCNC(=O)NCS(C)(=O)=O | CC(=O)NC[NH] + CS(=O)(=O)CN[C]=O | 4.391 |